Electron affinities of radicals (calculated, isolated molecules, 298.15 K, ±2 kJ/mol)

radical: anion; electron affinity (kJ/mol)
- N#CC1=Cc2cccc(CN)c2[N]1: N#Cc1cc2cccc(CN)c2[n-]1; 323.7
- C=CCOC(=O)[N]Cc1ccccc1: C=CCOC(=O)[N-]Cc1ccccc1; 277.0
- [CH2]C(=O)OCC=CSC: [CH2-]C(=O)OCC=CSC; 180.8
- O=CC1=CC=C(C=O)[N]1: O=Cc1ccc(C=O)[n-]1; 348.3
- OCCc1nccnc1C([S])=CC1CCCCC1(Cl)B(O)O: OCCc1nccnc1C([S-])=CC1CCCCC1(Cl)B(O)O; 274.2
- [O]B(O)C1(Cl)CCCCC1C=C(S)c1nccnc1CCO: [O-]B(O)C1(Cl)CCCCC1C=C(S)c1nccnc1CCO; 387.9
- [CH2]C(=O)Oc1cnccc1O: [CH2-]C(=O)Oc1cnccc1O; 279.0
- CC(=O)Oc1cnccc1[O]: CC(=O)Oc1cnccc1[O-]; 317.8
- COC(=O)[CH]NC(=O)NCC(=O)O: COC(=O)[CH-]NC(=O)NCC(=O)O; 216.3
- COC(=O)C[N]C(=O)NCC(=O)O: COC(=O)C[N-]C(=O)NCC(=O)O; 339.8
- COC(=O)CNC(=O)[N]CC(=O)O: COC(=O)CNC(=O)[N-]CC(=O)O; 325.1
- COC(=O)CNC(=O)N[CH]C(=O)O: COC(=O)CNC(=O)N[CH-]C(=O)O; 193.8
- CC(C)C[N]CO: CC(C)C[N-]CO; 126.4
- CC(C)CNC[O]: CC(C)CNC[O-]; 197.5
- [CH2]C(=O)c1cc(F)[nH]n1: [CH2-]C(=O)c1cc(F)[nH]n1; 189.0
- C=CC[C]1C=CC=CC1=O: C=CC[c-]1ccccc1=O; 227.8